# Calculated geometry (isolated molecules, Å, at the energy minimum)

## NCC[C@H](C=O)CO, C5H11NO2

Rotational constants (GHz): 3.301, 1.266, 1.072

19
NCC[C@H](C=O)CO
H 1.9078 2.6287 0.1405
H -0.3056 2.4989 -0.9909
H 1.9766 1.7895 -1.2444
C -0.3385 0.3683 -0.8468
H 1.2792 -0.7648 -0.0315
H -0.2386 1.8970 0.6546
N 1.5970 1.7772 -0.3063
H 0.1321 -2.2380 -1.6908
C -0.2413 -2.0809 -0.6620
H -2.0087 -1.5357 1.2770
C 0.1370 1.7264 -0.3536
H -1.4288 0.3553 -0.8434
O -0.9686 -2.9049 -0.1527
H -0.0163 0.2302 -1.8838
H 0.1295 -1.6311 1.9733
O -1.6728 -0.6872 1.5801
C 0.1848 -0.8008 -0.0029
H 0.1400 0.1289 1.9341
C -0.2646 -0.7569 1.4497

## NCC[C@H](Cl)C=O, C4H8ClNO

Rotational constants (GHz): 2.396, 1.925, 1.377

15
NCC[C@H](Cl)C=O
N 1.2865 -0.1970 -0.9102
H -0.2407 1.5946 0.5207
H -0.1782 0.6573 2.0115
C -1.2638 -0.2411 0.3885
H 1.4110 -0.9185 1.0242
C -0.1066 0.5888 0.9265
Cl -1.1622 -1.9466 0.9103
H 2.1197 -0.7027 -1.1749
H -2.2024 0.1392 0.7865
H 1.2868 0.6766 -1.4217
C -1.3637 -0.1714 -1.1283
H -1.3012 -1.1252 -1.6694
H 2.0270 0.7247 0.8850
C 1.2518 0.0385 0.5300
O -1.5639 0.8827 -1.6788

## NCC[C@H](F)C=O, C4H8FNO

Rotational constants (GHz): 3.018, 2.459, 1.801

15
NCC[C@H](F)C=O
C 0.9475 0.7380 1.3155
H -0.7472 -0.6270 -2.1081
H 0.5223 -1.2431 1.9252
H 1.0533 -1.2131 -0.5094
H 0.4355 1.6347 1.6941
H -0.4367 -2.0732 -0.1300
C 0.0248 -1.0866 -0.1645
H -1.7895 -0.1336 -0.7776
H 0.7116 1.2057 -1.4793
H -0.7976 1.8141 -1.5670
O 2.1221 0.7195 1.0394
F -1.1801 -0.2093 1.6925
N -0.2085 1.1699 -1.0591
C 0.0955 -0.5121 1.2359
C -0.7532 -0.1840 -1.1075

## Nc1ccc([C@H](C=O)Cc2ccc(Cl)cc2)cc1, C15H14ClNO

Rotational constants (GHz): 0.490, 0.245, 0.177

32
Nc1ccc([C@H](C=O)Cc2ccc(Cl)cc2)cc1
H 3.3034 0.9591 1.7441
C 1.0545 0.7973 0.1396
C -0.5101 2.4926 -0.6004
H -0.5745 1.5453 1.3146
C -0.0511 1.6122 0.3694
C -1.0495 -1.5947 -0.4360
H -0.4765 -2.4788 2.7746
H -0.5290 -1.2739 -1.3288
H 1.6134 -2.3339 1.5022
H -2.9399 -2.7135 2.7379
C 1.2484 1.7739 -2.0703
C -3.0991 -2.1224 0.6851
C 1.5176 -0.2129 1.1631
H 1.6151 -1.8799 -0.1885
C -0.3245 -1.8587 0.7262
Cl -4.8240 -2.2867 0.6585
H -2.9905 -1.5168 -1.3664
C -1.0217 -2.2607 1.8649
C -2.4326 -1.7239 -0.4653
H 1.7596 1.8322 -3.0226
C 1.6970 0.8952 -1.0954
H 1.0359 0.0356 2.1156
C 1.1631 -1.6550 0.7777
C 3.0031 -0.0396 1.3789
C 0.1352 2.5846 -1.8347
H -0.8963 4.2007 -2.4993
C -2.4050 -2.3965 1.8549
H 2.5601 0.2740 -1.3028
N -0.3592 3.4197 -2.8362
H 0.3259 3.7093 -3.5136
O 3.8312 -0.8896 1.1581
H -1.3801 3.1059 -0.4047